Conformers, computed (gas phase, atoms numbered as in the SMILES, hydrogens last, ±0.4 kJ/mol):

CC(=O)[C@@H](O)/C=C\C(=O)B(O)O:

conformer: shape | energy above the lowest (kJ/mol)
- 1: C1-C2-C4-O5 180°; C2-C4-O5-H17 -1°; C2-C4-C6-C7 101°; C6-C7-C8-O9 -20°; C7-C8-B10-O11 -177°; hydrogen bond O5-H···O3 1.95 Å; hydrogen bond O11-H···O9 2.27 Å | 0.00
- 2: C1-C2-C4-O5 -180°; C2-C4-O5-H17 -3°; C2-C4-C6-C7 101°; C6-C7-C8-O9 -23°; C7-C8-B10-O11 177°; hydrogen bond O5-H···O3 1.95 Å; hydrogen bond O11-H···O9 2.24 Å | 15.15
- 3: C1-C2-C4-O5 86°; C2-C4-O5-H17 57°; C2-C4-C6-C7 67°; C6-C7-C8-O9 -5°; C7-C8-B10-O11 0°; hydrogen bond O12-H···O9 2.27 Å | 18.69

OC/C=N/Cc1ccncc1:

- 1: H12-O1-C2-C3 2°; O1-C2-C3-N4 0°; C3-N4-C5-C6 -121°; N4-C5-C6-C7 -12°; hydrogen bond O1-H···N4 2.05 Å | 0.00
- 2: H12-O1-C2-C3 1°; O1-C2-C3-N4 -1°; C3-N4-C5-C6 122°; N4-C5-C6-C7 41°; hydrogen bond O1-H···N4 2.05 Å | 0.45
- 3: H12-O1-C2-C3 1°; O1-C2-C3-N4 0°; C3-N4-C5-C6 122°; N4-C5-C6-C7 -124°; hydrogen bond O1-H···N4 2.05 Å | 0.74
- 4: H12-O1-C2-C3 66°; O1-C2-C3-N4 -122°; C3-N4-C5-C6 -122°; N4-C5-C6-C7 140° | 12.31
- 5: H12-O1-C2-C3 69°; O1-C2-C3-N4 -123°; C3-N4-C5-C6 125°; N4-C5-C6-C7 36° | 12.71

C=CC[C@@H](C[C@H]1CO1)N=O:

- 1: C1-C2-C3-C4 -110°; C2-C3-C4-C5 71°; C3-C4-C5-C6 61°; C4-C5-C6-C7 -152°; C3-C4-N9-O10 -2° | 0.00
- 2: C1-C2-C3-C4 107°; C2-C3-C4-C5 61°; C3-C4-C5-C6 54°; C4-C5-C6-C7 -153°; C3-C4-N9-O10 -3° | 0.57
- 3: C1-C2-C3-C4 124°; C2-C3-C4-C5 -50°; C3-C4-C5-C6 -58°; C4-C5-C6-C7 -136°; C3-C4-N9-O10 133° | 2.33
- 4: C1-C2-C3-C4 118°; C2-C3-C4-C5 172°; C3-C4-C5-C6 52°; C4-C5-C6-C7 -152°; C3-C4-N9-O10 107° | 2.60
- 5: C1-C2-C3-C4 117°; C2-C3-C4-C5 176°; C3-C4-C5-C6 -64°; C4-C5-C6-C7 -135°; C3-C4-N9-O10 125° | 3.43

COc1ccnc(C(C)(C)C)n1:

- 1: C1-O2-C3-C4 180°; N6-C7-C8-C9 0° | 0.00
- 2: C1-O2-C3-C4 -180°; N6-C7-C8-C9 81° | 1.33
- 3: C1-O2-C3-C4 0°; N6-C7-C8-C9 -24° | 17.55

C#Cc1ccc(/C=N/[C@@H]2CCC[C@@H](OC)C2)cc1C(=C)C#N:

- 1: C5-C6-C7-N8 -179°; C7-N8-C9-C10 -116°; C12-C13-O14-C15 -163°; C17-C18-C19-C20 144°; N8 on C9 axial; O14 on C13 equatorial | 0.00
- 2: C5-C6-C7-N8 174°; C7-N8-C9-C10 -21°; C12-C13-O14-C15 -163°; C17-C18-C19-C20 144°; N8 on C9 axial; O14 on C13 equatorial | 9.78
- 3: C5-C6-C7-N8 -179°; C7-N8-C9-C10 -118°; C12-C13-O14-C15 61°; C17-C18-C19-C20 48°; N8 on C9 axial; O14 on C13 equatorial | 9.93
- 4: C5-C6-C7-N8 1°; C7-N8-C9-C10 -114°; C12-C13-O14-C15 -66°; C17-C18-C19-C20 49° | 22.47
- 5: C5-C6-C7-N8 -1°; C7-N8-C9-C10 -127°; C12-C13-O14-C15 -172°; C17-C18-C19-C20 49° | 25.00

C#Cc1ccc(/C=N/[C@@H]2CCC[C@H](OC)C2)cc1C(=C)C#N:

- 1: C5-C6-C7-N8 -2°; C7-N8-C9-C10 -122°; C12-C13-O14-C15 168°; C17-C18-C19-C20 -145°; N8 on C9 equatorial; O14 on C13 equatorial | 0.00
- 2: C5-C6-C7-N8 2°; C7-N8-C9-C10 -120°; C12-C13-O14-C15 72°; C17-C18-C19-C20 145°; N8 on C9 equatorial; O14 on C13 equatorial | 0.21
- 3: C5-C6-C7-N8 179°; C7-N8-C9-C10 -120°; C12-C13-O14-C15 71°; C17-C18-C19-C20 48°; N8 on C9 equatorial; O14 on C13 equatorial | 2.73
- 4: C5-C6-C7-N8 -174°; C7-N8-C9-C10 -116°; C12-C13-O14-C15 169°; C17-C18-C19-C20 -142°; N8 on C9 equatorial; O14 on C13 equatorial | 2.73
- 5: C5-C6-C7-N8 2°; C7-N8-C9-C10 -118°; C12-C13-O14-C15 166°; C17-C18-C19-C20 49°; N8 on C9 equatorial; O14 on C13 equatorial | 3.69